Calculated positions (Å) and forces (eV/Å, ±0.009), distorted molecules. Atoms in the order of the SMILES, hydrogens last

**C=C(CO/C=C/P(C)C)c1ccco1**

Energy above the relaxed shape: 1.043 eV

atom  x (Å)   y (Å)   z (Å)   Fx (eV/Å)  Fy (eV/Å)  Fz (eV/Å)
C1    3.012   -1.849  -0.381  -0.157     0.345      0.166
C2    1.692   -1.707  -0.558  -0.422     -1.961     -1.378
C3    0.831   -0.648  -0.107  4.956      5.308      3.894
O4    0.415   0.233   -1.064  -1.127     -0.068     -1.854
C5    -0.273  1.338   -0.708  -0.069     -0.026     0.207
C6    -0.504  1.806   0.527   0.058      -0.126     0.002
P7    -1.449  3.331   0.723   -0.017     0.039      -0.006
C8    -2.666  2.785   1.990   -0.002     0.024      0.007
C9    -0.311  4.255   1.833   0.038      -0.019     -0.020
C10   0.882   -2.693  -1.250  0.517      -0.630     -0.249
C11   -0.441  -2.731  -1.570  -0.058     -0.010     -0.013
C12   -0.660  -3.973  -2.242  0.056      -0.013     -0.009
C13   0.545   -4.592  -2.280  -0.009     0.019      0.008
O14   1.497   -3.830  -1.682  -0.101     -0.116     -0.101
H15   3.539   -2.714  -0.756  -0.102     0.005      -0.003
H16   3.577   -1.096  0.148   -0.021     0.046      0.021
H17   1.663   0.098   0.575   -1.897     -1.878     -1.227
H18   0.161   -0.844  0.672   -1.665     -0.821     0.587
H19   -0.649  1.850   -1.584  0.096      -0.009     0.000
H20   -0.123  1.292   1.404   -0.005     -0.038     -0.004
H21   -3.382  2.101   1.537   -0.008     -0.010     -0.005
H22   -2.180  2.287   2.831   -0.002     0.001      -0.003
H23   -3.212  3.653   2.361   0.020      -0.027     -0.014
H24   -0.008  3.655   2.692   0.001      0.004      0.001
H25   0.577   4.550   1.276   -0.015     0.000      0.010
H26   -0.806  5.158   2.190   -0.014     0.008      0.003
H27   -1.160  -1.956  -1.372  -0.027     -0.012     0.001
H28   -1.583  -4.350  -2.643  -0.016     -0.002     -0.006
H29   0.880   -5.532  -2.676  -0.007     -0.030     -0.013

**C[C@@H]1CN([N+](=O)[O-])CCO1**

Energy above the relaxed shape: 4.616 eV

atom  x (Å)   y (Å)   z (Å)   Fx (eV/Å)  Fy (eV/Å)  Fz (eV/Å)
C1    0.102   -2.386  1.122   1.224      0.439      -10.528
C2    -0.156  -0.903  0.796   0.124      -3.217     -2.502
C3    -0.288  -0.600  -0.729  -1.775     1.378      3.488
N4    -0.362  0.885   -0.962  -0.861     -5.735     3.114
N5    -0.580  1.088   -2.147  -3.111     5.712      -10.411
O6    -0.515  2.435   -2.418  -0.097     -4.315     -0.387
O7    -0.951  0.231   -3.099  1.432      2.348      4.043
C8    0.511   1.772   -0.370  -1.871     -0.668     7.125
C9    0.527   1.172   1.285   -4.958     -1.602     -4.993
O10   0.832   -0.196  1.390   1.010      2.042      0.530
H11   1.156   -2.597  0.619   -2.107     -0.145     1.446
H12   0.008   -2.636  2.018   0.074      -1.338     8.011
H13   -0.690  -3.121  0.663   1.434      1.608      0.048
H14   -1.100  -0.740  1.115   -3.080     1.381      2.031
H15   -1.032  -1.122  -1.295  -0.716     0.094      0.239
H16   0.578   -0.804  -1.127  4.811      -1.708     -2.348
H17   1.465   1.675   -0.683  2.991      0.199      -1.501
H18   0.028   2.720   -0.323  0.479      0.752      -0.027
H19   1.080   1.749   1.818   4.326      3.172      3.220
H20   -0.512  1.371   1.679   0.673      -0.396     -0.596

**N[C@@H]1N[C@@H]1C1CCC1**

Energy above the relaxed shape: 0.211 eV

atom  x (Å)   y (Å)   z (Å)   Fx (eV/Å)  Fy (eV/Å)  Fz (eV/Å)
N1    -0.829  1.650   1.772   -3.505     -0.782     0.425
C2    0.396   1.701   1.191   2.557      1.333      -0.200
N3    0.551   1.789   -0.273  -0.046     0.286      -0.455
C4    1.023   0.611   0.458   0.277      -0.724     0.028
C5    0.330   -0.692  0.187   0.202      -0.273     -0.093
C6    -1.127  -0.734  -0.334  0.625      0.232      -1.006
C7    -0.700  -1.874  -1.279  -0.287     -1.166     0.491
C8    0.752   -1.468  -1.095  0.149      2.212      -0.819
H9    -1.302  2.552   1.804   0.408      -0.147     0.030
H10   -1.470  1.044   1.233   0.580      0.417      0.573
H11   1.078   2.342   1.763   -0.130     -0.246     -0.249
H12   1.324   2.400   -0.510  -0.003     -0.043     -0.046
H13   2.102   0.503   0.580   -0.189     0.019      -0.007
H14   0.441   -1.337  1.062   -0.034     0.001      -0.005
H15   -1.918  -0.941  0.354   -0.503     -0.044     0.485
H16   -1.330  0.161   -0.930  -0.058     -0.021     0.256
H17   -1.111  -1.917  -2.281  -0.042     0.086      -0.092
H18   -0.854  -2.852  -0.793  -0.137     0.291      -0.208
H19   1.048   -0.722  -1.888  -0.289     -0.606     0.761
H20   1.543   -2.175  -1.026  0.424      -0.824     0.132

**C/C(=C\CCO)CF**

Energy above the relaxed shape: 8.554 eV

atom  x (Å)   y (Å)   z (Å)   Fx (eV/Å)  Fy (eV/Å)  Fz (eV/Å)
C1    -0.697  1.816   0.282   11.557     -2.614     -25.237
C2    0.460   0.873   0.126   4.785      -4.696     -1.616
C3    0.689   -0.477  -0.606  -7.139     8.213      1.692
C4    -0.577  -1.176  -1.278  2.298      5.198      8.164
C5    -0.978  -1.960  -0.191  -4.096     -9.723     -2.154
O6    -1.662  -1.441  0.850   3.162      2.896      3.117
C7    1.826   1.381   0.665   1.469      -3.456     1.894
F8    1.671   1.504   2.103   -0.119     1.056      -1.117
H9    -1.447  1.279   -0.041  -4.260     -2.322     -2.783
H10   -0.446  2.692   -0.448  -0.966     -1.169     1.818
H11   -0.944  1.940   1.017   -6.794     5.475      25.139
H12   1.517   -0.989  -0.419  3.584      -1.908     0.531
H13   -0.134  -1.469  -2.025  3.042      -4.248     -8.059
H14   -1.298  -0.492  -1.337  -2.604     3.055      -1.457
H15   -0.306  -2.882  -0.083  -0.141     1.535      1.126
H16   -1.915  -2.709  -0.669  1.926      1.690      0.854
H17   -0.912  -0.926  1.385   -2.503     -1.240     -1.236
H18   2.800   0.562   0.750   -2.939     2.009      -1.268
H19   2.200   2.279   0.168   -0.261     0.249      0.592

**COC[C@@H]1C(=O)NC(=O)[C@H]1CC#N**

Energy above the relaxed shape: 1.975 eV

atom  x (Å)   y (Å)   z (Å)   Fx (eV/Å)  Fy (eV/Å)  Fz (eV/Å)
C1    3.138   0.126   0.466   0.021      -0.036     0.023
O2    1.750   0.371   0.397   -0.037     -0.027     -0.056
C3    1.181   -0.183  -0.767  -0.133     -0.284     0.637
C4    -0.288  0.190   -0.766  -0.840     0.694      -2.565
C5    -0.452  1.702   -0.856  0.035      0.317      -0.280
O6    0.076   2.447   -1.640  0.055      0.015      0.051
N7    -1.359  2.080   0.120   0.314      0.646      0.149
C8    -1.811  1.044   0.912   -1.634     0.701      -1.380
O9    -2.656  1.128   1.767   0.257      -0.083     0.367
C10   -1.264  -0.145  0.263   5.957      -1.898     7.449
C11   -2.006  -1.388  0.362   -1.933     -0.959     -1.464
C12   -1.274  -2.600  -0.007  0.193      0.268      -0.015
N13   -0.653  -3.524  -0.317  -0.050     0.005      0.026
H14   3.345   -0.948  0.492   -0.002     0.017      -0.003
H15   3.656   0.567   -0.389  -0.003     0.004      -0.006
H16   3.501   0.585   1.381   -0.006     -0.002     -0.002
H17   1.295   -1.272  -0.773  0.027      -0.012     -0.005
H18   1.656   0.229   -1.662  -0.154     0.053      -0.005
H19   -0.757  -0.234  -1.658  0.474      0.253      -0.751
H20   -1.670  3.031   0.237   0.171      0.052      0.091
H21   -0.335  -0.406  1.302   -2.109     0.924      -2.172
H22   -2.754  -1.188  -0.405  -0.776     -0.977     -0.123
H23   -2.532  -1.551  1.301   0.172      0.329      0.038

**C[S@@](=O)[C@](O)(C#N)Cc1ccc(F)cc1**

Energy above the relaxed shape: 0.516 eV

atom  x (Å)   y (Å)   z (Å)   Fx (eV/Å)  Fy (eV/Å)  Fz (eV/Å)
C1    -3.412  0.913   -0.287  -0.745     -3.043     -1.041
S2    -1.814  0.195   -0.800  -0.571     1.406      -0.130
O3    -1.567  0.648   -2.199  0.024      -0.338     0.488
C4    -0.817  1.323   0.350   1.384      -0.930     -0.433
O5    -0.956  0.808   1.647   0.168      -0.222     -0.213
C6    -1.271  2.700   0.307   1.157      -3.861     0.293
N7    -1.655  3.754   0.248   -1.365     3.937      -0.253
C8    0.670   1.245   -0.203  -0.874     0.763      1.797
C9    1.239   -0.115  -0.077  0.510      -1.518     -1.308
C10   1.174   -1.029  -1.182  -0.469     1.877      1.776
C11   1.674   -2.295  -1.010  -0.396     -0.905     -1.748
C12   2.253   -2.677  0.144   1.281      -0.897     2.419
F13   2.784   -3.949  0.286   -0.732     1.432      -0.321
C14   2.362   -1.800  1.243   1.361      -2.778     0.262
C15   1.883   -0.557  1.100   -1.144     2.815      -0.126
H16   -3.521  1.898   -0.631  0.071      1.301      -0.410
H17   -4.183  0.237   -0.798  0.967      1.013      0.779
H18   -3.485  0.801   0.778   -0.105     0.074      0.518
H19   -0.442  -0.021  1.666   -0.246     0.402      0.062
H20   1.239   1.971   0.392   -0.050     -0.177     -0.022
H21   0.634   1.624   -1.190  0.039      0.108      -1.167
H22   0.665   -0.711  -2.085  0.168      -0.164     -0.008
H23   1.578   -3.008  -1.813  0.138      -0.149     -0.097
H24   2.884   -2.112  2.173   -0.498     0.142      -0.902
H25   2.004   0.168   1.911   -0.070     -0.283     -0.214

**CC(=O)O[C@@H]1C[C@@H]1/C=C\C(N)=O**

Energy above the relaxed shape: 0.312 eV

atom  x (Å)   y (Å)   z (Å)   Fx (eV/Å)  Fy (eV/Å)  Fz (eV/Å)
C1    -2.503  -0.616  1.894   0.745      0.662      1.281
C2    -1.310  0.156   1.439   1.374      1.057      -1.249
O3    -0.204  0.200   1.942   -1.244     -0.248     -0.163
O4    -1.577  0.883   0.268   -1.365     -1.540     1.714
C5    -0.518  1.574   -0.255  0.771      0.728      0.270
C6    -0.540  1.808   -1.703  -1.187     0.276      -1.417
C7    0.433   0.832   -1.132  1.426      0.321      0.013
C8    0.274   -0.592  -1.356  1.849      -1.390     1.089
C9    1.143   -1.582  -0.979  -0.745     2.365      0.087
C10   2.458   -1.394  -0.278  -1.247     0.262      -0.493
N11   2.492   -0.466  0.700   -0.247     0.143      -0.023
O12   3.411   -2.031  -0.641  1.182      -0.719     -0.206
H13   -2.780  -1.314  1.145   -0.187     -0.735     -0.569
H14   -3.322  0.082   2.017   -0.185     0.028      0.105
H15   -2.244  -1.094  2.861   -0.327     0.195      -0.755
H16   -0.127  2.340   0.388   0.184      0.115      0.193
H17   -0.240  2.763   -2.141  0.134      -0.390     0.416
H18   -1.406  1.373   -2.228  0.525      0.138      0.313
H19   1.474   1.118   -1.059  -0.118     0.311      0.077
H20   -0.584  -0.871  -1.873  -1.404     -0.652     -0.857
H21   0.927   -2.569  -1.265  -0.132     -1.124     -0.312
H22   1.630   -0.163  1.109   -0.239     0.166      0.207
H23   3.317   -0.432  1.253   0.441      0.029      0.278

**FC/C=C/C=N/Cl**

Energy above the relaxed shape: 3.109 eV

atom  x (Å)   y (Å)   z (Å)   Fx (eV/Å)  Fy (eV/Å)  Fz (eV/Å)
F1    -0.790  2.479   -0.666  0.812      -0.432     -0.520
C2    0.580   1.976   -0.830  -5.433     -1.919     13.247
C3    0.540   0.455   -0.374  -4.914     2.825      0.413
C4    -0.537  -0.232  0.143   3.729      -0.984     -0.212
C5    -0.270  -1.697  0.626   9.878      9.010      -5.205
N6    -1.217  -2.262  0.893   -10.682    -7.841     4.134
Cl7   -0.912  -3.986  1.334   -0.169     0.500      -0.218
H8    0.687   1.998   -1.731  2.656      1.269      -10.059
H9    0.994   2.542   0.070   0.869      -0.542     -2.272
H10   1.498   0.221   -0.246  3.716      -2.216     0.339
H11   -1.535  0.090   0.259   -0.782     0.589      -0.276
H12   0.721   -2.053  0.371   0.322      -0.258     0.628